# Computed enthalpies of homolysis (isolated molecules, 298.15 K, ±0.5 kcal/mol)

## CN(C)N1CCCCC1

bond: radicals formed | enthalpy of homolysis (kcal/mol)
C-N: [CH3] + C[N]N1CCCCC1 | 63.7
N-N: C[N]C + C1CC[N]CC1 | 57.6
C-H: [CH2]N(C)N1CCCCC1 + [H] | 92.4
C-H: CN(C)N1[CH]CCCC1 + [H] | 92.2
C-H: CN(C)N1C[CH]CCC1 + [H] | 100.3
C-H: CN(C)N1CC[CH]CC1 + [H] | 99.3

## O=Cc1cnco1

C-C: [CH]=O + [c]1cnco1 | 106.0
C-H: O=[C]c1cnco1 + [H] | 91.0
C-H: O=Cc1[c]nco1 + [H] | 119.1
C-H: O=Cc1cn[c]o1 + [H] | 119.4

## CC(=O)CB[Si](C)(C)C

C-C: [CH3] + C[Si](C)(C)BC[C]=O | 84.7
C-C: C[C]=O + [CH2]B[Si](C)(C)C | 75.9
C-B: [CH2]C(C)=O + [BH][Si](C)(C)C | 95.1
B-Si: [BH]CC(C)=O + C[Si](C)C | 87.8
C-Si: CC(=O)CB[Si](C)C + [CH3] | 77.1
C-H: [CH2]C(=O)CB[Si](C)(C)C + [H] | 97.0
C-H: CC(=O)[CH]B[Si](C)(C)C + [H] | 88.7
B-H: CC(=O)C[B][Si](C)(C)C + [H] | 99.3
C-H: [CH2][Si](C)(C)BCC(C)=O + [H] | 99.7

## CC(=O)OCNC(=O)C(N)C(=O)O

C-C: [CH3] + NC(C(=O)O)C(=O)NCO[C]=O | 95.7
C-O: C[C]=O + NC(C(=O)O)C(=O)NC[O] | 100.5
C-O: CC([O])=O + [CH2]NC(=O)C(N)C(=O)O | 84.7
C-N: [CH2]OC(C)=O + [NH]C(=O)C(N)C(=O)O | 101.5
C-N: CC(=O)OC[NH] + NC([C]=O)C(=O)O | 105.1
C-C: CC(=O)OCN[C]=O + N[CH]C(=O)O | 72.1
C-N: CC(=O)OCNC(=O)[CH]C(=O)O + [NH2] | 83.0
C-C: CC(=O)OCNC(=O)[CH]N + O=[C]O | 80.5
C-O: CC(=O)OCNC(=O)C(N)[C]=O + [OH] | 113.9
C-H: [CH2]C(=O)OCNC(=O)C(N)C(=O)O + [H] | 98.6
C-H: CC(=O)O[CH]NC(=O)C(N)C(=O)O + [H] | 98.1
N-H: CC(=O)OC[N]C(=O)C(N)C(=O)O + [H] | 117.8
C-H: CC(=O)OCNC(=O)[C](N)C(=O)O + [H] | 78.0
N-H: CC(=O)OCNC(=O)C([NH])C(=O)O + [H] | 103.8
O-H: CC(=O)OCNC(=O)C(N)C([O])=O + [H] | 114.0

## CC(C)(C)c1c(Cl)cccc1C(F)(F)F

C-C: [CH3] + C[C](C)c1c(Cl)cccc1C(F)(F)F | 66.6
C-C: C[C](C)C + FC(F)(F)c1[c]c(Cl)ccc1 | 83.1
C-Cl: CC(C)(C)c1[c]cccc1C(F)(F)F + [Cl] | 83.3
C-C: CC(C)(C)c1[c]cccc1Cl + F[C](F)F | 92.0
C-F: CC(C)(C)c1c(Cl)cccc1[C](F)F + [F] | 117.0
C-H: [CH2]C(C)(C)c1c(Cl)cccc1C(F)(F)F + [H] | 97.9
C-H: CC(C)(C)c1c(Cl)[c]ccc1C(F)(F)F + [H] | 113.7
C-H: CC(C)(C)c1c(Cl)c[c]cc1C(F)(F)F + [H] | 114.0
C-H: CC(C)(C)c1c(C(F)(F)F)[c]ccc1Cl + [H] | 112.4

## O=Cc1ccc(C2CC2)[nH]1

C-C: [CH]=O + [c]1ccc(C2CC2)[nH]1 | 111.3
C-C: O=Cc1cc[c][nH]1 + [CH]1CC1 | 120.3
C-H: O=[C]c1ccc(C2CC2)[nH]1 + [H] | 92.1
C-H: O=Cc1[c]cc(C2CC2)[nH]1 + [H] | 119.5
C-H: O=Cc1c[c]c(C2CC2)[nH]1 + [H] | 119.3
C-H: O=Cc1ccc([C]2CC2)[nH]1 + [H] | 94.8
C-H: O=Cc1ccc(C2[CH]C2)[nH]1 + [H] | 108.4
N-H: O=CC1=CC=C(C2CC2)[N]1 + [H] | 92.0

## COC(=O)CC#CCCO

C-O: [CH3] + [O]C(=O)CC#CCCO | 88.9
C-O: C[O] + O=[C]CC#CCCO | 101.2
C-C: CO[C]=O + [CH2]C#CCCO | 82.2
C-C: [CH2]C(=O)OC + [C]#CCCO | 120.3
C-C: [C]#CCC(=O)OC + [CH2]CO | 128.7
C-C: [CH2]C#CCC(=O)OC + [CH2]O | 78.8
C-O: [CH2]CC#CCC(=O)OC + [OH] | 98.2
C-H: [CH2]OC(=O)CC#CCCO + [H] | 99.9
C-H: COC(=O)[CH]C#CCCO + [H] | 84.8
C-H: COC(=O)CC#C[CH]CO + [H] | 90.9
C-H: COC(=O)CC#CC[CH]O + [H] | 96.1
O-H: COC(=O)CC#CCC[O] + [H] | 107.6